Enthalpies of homolysis (computed, gas phase, 298.15 K, some bonds left out, ±2 kJ/mol)

COc1cccc(S(=O)(=O)NCC(=O)O)c1

{"bond": "C-O", "radicals_formed": "[CH3] + [O]c1cccc(S(=O)(=O)NCC(=O)O)c1", "enthalpy_of_homolysis_kj_per_mol": 281.9}
{"bond": "C-O", "radicals_formed": "C[O] + O=C(O)CNS(=O)(=O)c1c[c]ccc1", "enthalpy_of_homolysis_kj_per_mol": 430.7}
{"bond": "C-S", "radicals_formed": "COc1c[c]ccc1 + O=C(O)CN[S](=O)=O", "enthalpy_of_homolysis_kj_per_mol": 360.6}
{"bond": "N-S", "radicals_formed": "COc1cccc([S](=O)=O)c1 + [NH]CC(=O)O", "enthalpy_of_homolysis_kj_per_mol": 310.3}
{"bond": "C-N", "radicals_formed": "COc1cccc(S([NH])(=O)=O)c1 + [CH2]C(=O)O", "enthalpy_of_homolysis_kj_per_mol": 357.0}
{"bond": "C-C", "radicals_formed": "[CH2]NS(=O)(=O)c1cccc(OC)c1 + O=[C]O", "enthalpy_of_homolysis_kj_per_mol": 366.9}
{"bond": "C-O", "radicals_formed": "COc1cccc(S(=O)(=O)NC[C]=O)c1 + [OH]", "enthalpy_of_homolysis_kj_per_mol": 461.3}
{"bond": "C-H", "radicals_formed": "[CH2]Oc1cccc(S(=O)(=O)NCC(=O)O)c1 + [H]", "enthalpy_of_homolysis_kj_per_mol": 411.2}
{"bond": "C-H", "radicals_formed": "COc1[c]ccc(S(=O)(=O)NCC(=O)O)c1 + [H]", "enthalpy_of_homolysis_kj_per_mol": 475.3}
{"bond": "C-H", "radicals_formed": "COc1c[c]cc(S(=O)(=O)NCC(=O)O)c1 + [H]", "enthalpy_of_homolysis_kj_per_mol": 473.5}
{"bond": "C-H", "radicals_formed": "COc1cc[c]c(S(=O)(=O)NCC(=O)O)c1 + [H]", "enthalpy_of_homolysis_kj_per_mol": 484.3}
{"bond": "N-H", "radicals_formed": "COc1cccc(S(=O)(=O)[N]CC(=O)O)c1 + [H]", "enthalpy_of_homolysis_kj_per_mol": 440.6}
{"bond": "C-H", "radicals_formed": "COc1cccc(S(=O)(=O)N[CH]C(=O)O)c1 + [H]", "enthalpy_of_homolysis_kj_per_mol": 357.7}
{"bond": "O-H", "radicals_formed": "COc1cccc(S(=O)(=O)NCC([O])=O)c1 + [H]", "enthalpy_of_homolysis_kj_per_mol": 465.8}
{"bond": "C-H", "radicals_formed": "COc1[c]c(S(=O)(=O)NCC(=O)O)ccc1 + [H]", "enthalpy_of_homolysis_kj_per_mol": 477.0}

CSCNc1cccc(C2CC2)c1

{"bond": "C-S", "radicals_formed": "[CH3] + [S]CNc1cccc(C2CC2)c1", "enthalpy_of_homolysis_kj_per_mol": 306.8}
{"bond": "C-S", "radicals_formed": "C[S] + [CH2]Nc1cccc(C2CC2)c1", "enthalpy_of_homolysis_kj_per_mol": 268.4}
{"bond": "C-N", "radicals_formed": "[CH2]SC + [NH]c1cccc(C2CC2)c1", "enthalpy_of_homolysis_kj_per_mol": 273.8}
{"bond": "C-N", "radicals_formed": "CSC[NH] + [c]1cccc(C2CC2)c1", "enthalpy_of_homolysis_kj_per_mol": 417.2}
{"bond": "C-C", "radicals_formed": "CSCNc1c[c]ccc1 + [CH]1CC1", "enthalpy_of_homolysis_kj_per_mol": 468.6}
{"bond": "C-H", "radicals_formed": "[CH2]SCNc1cccc(C2CC2)c1 + [H]", "enthalpy_of_homolysis_kj_per_mol": 395.7}
{"bond": "C-H", "radicals_formed": "CS[CH]Nc1cccc(C2CC2)c1 + [H]", "enthalpy_of_homolysis_kj_per_mol": 365.6}
{"bond": "N-H", "radicals_formed": "CSC[N]c1cccc(C2CC2)c1 + [H]", "enthalpy_of_homolysis_kj_per_mol": 368.3}
{"bond": "C-H", "radicals_formed": "CSCNc1[c]ccc(C2CC2)c1 + [H]", "enthalpy_of_homolysis_kj_per_mol": 471.0}
{"bond": "C-H", "radicals_formed": "CSCNc1c[c]cc(C2CC2)c1 + [H]", "enthalpy_of_homolysis_kj_per_mol": 469.3}
{"bond": "C-H", "radicals_formed": "CSCNc1cc[c]c(C2CC2)c1 + [H]", "enthalpy_of_homolysis_kj_per_mol": 473.4}
{"bond": "C-H", "radicals_formed": "CSCNc1cccc([C]2CC2)c1 + [H]", "enthalpy_of_homolysis_kj_per_mol": 407.8}
{"bond": "C-H", "radicals_formed": "CSCNc1cccc(C2[CH]C2)c1 + [H]", "enthalpy_of_homolysis_kj_per_mol": 452.4}
{"bond": "C-H", "radicals_formed": "CSCNc1[c]c(C2CC2)ccc1 + [H]", "enthalpy_of_homolysis_kj_per_mol": 466.7}

C1CC(C2CC2)=NN1

{"bond": "C-C", "radicals_formed": "[C]1=NNCC1 + [CH]1CC1", "enthalpy_of_homolysis_kj_per_mol": 476.3}
{"bond": "C-H", "radicals_formed": "[CH]1CC(C2CC2)=NN1 + [H]", "enthalpy_of_homolysis_kj_per_mol": 375.9}
{"bond": "C-H", "radicals_formed": "[CH]1CNN=C1C1CC1 + [H]", "enthalpy_of_homolysis_kj_per_mol": 339.2}
{"bond": "C-H", "radicals_formed": "C1CC([C]2CC2)=NN1 + [H]", "enthalpy_of_homolysis_kj_per_mol": 394.2}
{"bond": "C-H", "radicals_formed": "[CH]1CC1C1=NNCC1 + [H]", "enthalpy_of_homolysis_kj_per_mol": 459.1}
{"bond": "N-H", "radicals_formed": "C1CC(C2CC2)=N[N]1 + [H]", "enthalpy_of_homolysis_kj_per_mol": 351.1}

C#Cc1nc(CC)co1

{"bond": "C-C", "radicals_formed": "[C]#C + CCc1co[c]n1", "enthalpy_of_homolysis_kj_per_mol": 598.9}
{"bond": "C-C", "radicals_formed": "C#Cc1n[c]co1 + [CH2]C", "enthalpy_of_homolysis_kj_per_mol": 464.0}
{"bond": "C-C", "radicals_formed": "C#Cc1nc([CH2])co1 + [CH3]", "enthalpy_of_homolysis_kj_per_mol": 332.6}
{"bond": "C-H", "radicals_formed": "[C]#Cc1nc(CC)co1 + [H]", "enthalpy_of_homolysis_kj_per_mol": 546.8}
{"bond": "C-H", "radicals_formed": "C#Cc1nc([CH]C)co1 + [H]", "enthalpy_of_homolysis_kj_per_mol": 371.4}
{"bond": "C-H", "radicals_formed": "C#Cc1nc(C[CH2])co1 + [H]", "enthalpy_of_homolysis_kj_per_mol": 427.4}
{"bond": "C-H", "radicals_formed": "C#Cc1nc(CC)[c]o1 + [H]", "enthalpy_of_homolysis_kj_per_mol": 507.2}

NCC(O)CBr

{"bond": "C-N", "radicals_formed": "[NH2] + [CH2]C(O)CBr", "enthalpy_of_homolysis_kj_per_mol": 367.6}
{"bond": "C-C", "radicals_formed": "[CH2]N + O[CH]CBr", "enthalpy_of_homolysis_kj_per_mol": 326.2}
{"bond": "C-O", "radicals_formed": "NC[CH]CBr + [OH]", "enthalpy_of_homolysis_kj_per_mol": 397.3}
{"bond": "C-C", "radicals_formed": "NC[CH]O + [CH2]Br", "enthalpy_of_homolysis_kj_per_mol": 359.8}
{"bond": "C-Br", "radicals_formed": "[CH2]C(O)CN + [Br]", "enthalpy_of_homolysis_kj_per_mol": 300.9}
{"bond": "N-H", "radicals_formed": "[NH]CC(O)CBr + [H]", "enthalpy_of_homolysis_kj_per_mol": 421.3}
{"bond": "C-H", "radicals_formed": "N[CH]C(O)CBr + [H]", "enthalpy_of_homolysis_kj_per_mol": 391.1}
{"bond": "O-H", "radicals_formed": "NCC([O])CBr + [H]", "enthalpy_of_homolysis_kj_per_mol": 454.8}
{"bond": "C-H", "radicals_formed": "NCC(O)[CH]Br + [H]", "enthalpy_of_homolysis_kj_per_mol": 415.9}

C=Cc1cccc(NCC(F)(F)F)c1

{"bond": "C-C", "radicals_formed": "[CH]=C + FC(F)(F)CNc1c[c]ccc1", "enthalpy_of_homolysis_kj_per_mol": 484.9}
{"bond": "C-N", "radicals_formed": "C=Cc1c[c]ccc1 + [NH]CC(F)(F)F", "enthalpy_of_homolysis_kj_per_mol": 421.3}
{"bond": "C-N", "radicals_formed": "C=Cc1cccc([NH])c1 + [CH2]C(F)(F)F", "enthalpy_of_homolysis_kj_per_mol": 308.5}
{"bond": "C-C", "radicals_formed": "[CH2]Nc1cccc(C=C)c1 + F[C](F)F", "enthalpy_of_homolysis_kj_per_mol": 375.8}
{"bond": "C-F", "radicals_formed": "C=Cc1cccc(NC[C](F)F)c1 + [F]", "enthalpy_of_homolysis_kj_per_mol": 531.1}
{"bond": "C-H", "radicals_formed": "[CH]=Cc1cccc(NCC(F)(F)F)c1 + [H]", "enthalpy_of_homolysis_kj_per_mol": 463.5}
{"bond": "C-H", "radicals_formed": "C=[C]c1cccc(NCC(F)(F)F)c1 + [H]", "enthalpy_of_homolysis_kj_per_mol": 432.6}
{"bond": "C-H", "radicals_formed": "C=Cc1[c]ccc(NCC(F)(F)F)c1 + [H]", "enthalpy_of_homolysis_kj_per_mol": 474.6}
{"bond": "C-H", "radicals_formed": "C=Cc1c[c]cc(NCC(F)(F)F)c1 + [H]", "enthalpy_of_homolysis_kj_per_mol": 471.3}
{"bond": "C-H", "radicals_formed": "C=Cc1cc[c]c(NCC(F)(F)F)c1 + [H]", "enthalpy_of_homolysis_kj_per_mol": 470.5}
{"bond": "N-H", "radicals_formed": "C=Cc1cccc([N]CC(F)(F)F)c1 + [H]", "enthalpy_of_homolysis_kj_per_mol": 366.8}
{"bond": "C-H", "radicals_formed": "C=Cc1cccc(N[CH]C(F)(F)F)c1 + [H]", "enthalpy_of_homolysis_kj_per_mol": 376.8}
{"bond": "C-H", "radicals_formed": "C=Cc1[c]c(NCC(F)(F)F)ccc1 + [H]", "enthalpy_of_homolysis_kj_per_mol": 467.3}

CC(=O)OC(CC(C)C)c1ccncc1

{"bond": "C-C", "radicals_formed": "[CH3] + CC(C)CC(O[C]=O)c1ccncc1", "enthalpy_of_homolysis_kj_per_mol": 394.7}
{"bond": "C-O", "radicals_formed": "C[C]=O + CC(C)CC([O])c1ccncc1", "enthalpy_of_homolysis_kj_per_mol": 419.9}
{"bond": "C-O", "radicals_formed": "CC([O])=O + CC(C)C[CH]c1ccncc1", "enthalpy_of_homolysis_kj_per_mol": 325.6}
{"bond": "C-C", "radicals_formed": "CC(=O)O[CH]c1ccncc1 + [CH2]C(C)C", "enthalpy_of_homolysis_kj_per_mol": 325.9}
{"bond": "C-C", "radicals_formed": "[CH2]C(OC(C)=O)c1ccncc1 + C[CH]C", "enthalpy_of_homolysis_kj_per_mol": 375.6}
{"bond": "C-C", "radicals_formed": "C[CH]CC(OC(C)=O)c1ccncc1 + [CH3]", "enthalpy_of_homolysis_kj_per_mol": 370.9}
{"bond": "C-C", "radicals_formed": "CC(=O)O[CH]CC(C)C + [c]1ccncc1", "enthalpy_of_homolysis_kj_per_mol": 421.9}
{"bond": "C-H", "radicals_formed": "[CH2]C(=O)OC(CC(C)C)c1ccncc1 + [H]", "enthalpy_of_homolysis_kj_per_mol": 412.2}
{"bond": "C-H", "radicals_formed": "CC(=O)O[C](CC(C)C)c1ccncc1 + [H]", "enthalpy_of_homolysis_kj_per_mol": 368.9}
{"bond": "C-H", "radicals_formed": "CC(=O)OC([CH]C(C)C)c1ccncc1 + [H]", "enthalpy_of_homolysis_kj_per_mol": 421.4}
{"bond": "C-H", "radicals_formed": "C[C](C)CC(OC(C)=O)c1ccncc1 + [H]", "enthalpy_of_homolysis_kj_per_mol": 404.2}
{"bond": "C-H", "radicals_formed": "[CH2]C(C)CC(OC(C)=O)c1ccncc1 + [H]", "enthalpy_of_homolysis_kj_per_mol": 426.1}
{"bond": "C-H", "radicals_formed": "CC(=O)OC(CC(C)C)c1[c]cncc1 + [H]", "enthalpy_of_homolysis_kj_per_mol": 474.0}
{"bond": "C-H", "radicals_formed": "CC(=O)OC(CC(C)C)c1c[c]ncc1 + [H]", "enthalpy_of_homolysis_kj_per_mol": 449.0}

C=CC(CC(C)=O)SC=CS(C)=O

{"bond": "C-C", "radicals_formed": "[CH]=C + CC(=O)C[CH]SC=CS(C)=O", "enthalpy_of_homolysis_kj_per_mol": 400.3}
{"bond": "C-C", "radicals_formed": "C=C[CH]SC=CS(C)=O + [CH2]C(C)=O", "enthalpy_of_homolysis_kj_per_mol": 282.3}
{"bond": "C-C", "radicals_formed": "[CH2]C(C=C)SC=CS(C)=O + C[C]=O", "enthalpy_of_homolysis_kj_per_mol": 348.9}
{"bond": "C-C", "radicals_formed": "C=CC(C[C]=O)SC=CS(C)=O + [CH3]", "enthalpy_of_homolysis_kj_per_mol": 358.2}
{"bond": "C-S", "radicals_formed": "C=C[CH]CC(C)=O + CS(=O)C=C[S]", "enthalpy_of_homolysis_kj_per_mol": 234.4}
{"bond": "C-S", "radicals_formed": "C=CC([S])CC(C)=O + [CH]=CS(C)=O", "enthalpy_of_homolysis_kj_per_mol": 366.0}
{"bond": "C-S", "radicals_formed": "[CH]=CSC(C=C)CC(C)=O + C[S]=O", "enthalpy_of_homolysis_kj_per_mol": 274.6}
{"bond": "C-S", "radicals_formed": "C=CC(CC(C)=O)SC=C[S]=O + [CH3]", "enthalpy_of_homolysis_kj_per_mol": 209.4}
{"bond": "C-H", "radicals_formed": "[CH]=CC(CC(C)=O)SC=CS(C)=O + [H]", "enthalpy_of_homolysis_kj_per_mol": 467.6}
{"bond": "C-H", "radicals_formed": "C=[C]C(CC(C)=O)SC=CS(C)=O + [H]", "enthalpy_of_homolysis_kj_per_mol": 456.7}
{"bond": "C-H", "radicals_formed": "C=C[C](CC(C)=O)SC=CS(C)=O + [H]", "enthalpy_of_homolysis_kj_per_mol": 344.9}
{"bond": "C-H", "radicals_formed": "C=CC([CH]C(C)=O)SC=CS(C)=O + [H]", "enthalpy_of_homolysis_kj_per_mol": 384.6}
{"bond": "C-H", "radicals_formed": "[CH2]C(=O)CC(C=C)SC=CS(C)=O + [H]", "enthalpy_of_homolysis_kj_per_mol": 405.3}
{"bond": "C-H", "radicals_formed": "C=CC(CC(C)=O)S[C]=CS(C)=O + [H]", "enthalpy_of_homolysis_kj_per_mol": 438.1}
{"bond": "C-H", "radicals_formed": "C=CC(CC(C)=O)SC=[C]S(C)=O + [H]", "enthalpy_of_homolysis_kj_per_mol": 463.6}
{"bond": "C-H", "radicals_formed": "[CH2]S(=O)C=CSC(C=C)CC(C)=O + [H]", "enthalpy_of_homolysis_kj_per_mol": 429.0}